# Calculated bond strengths (gas phase, 298.15 K, some bonds left out, machine-learned potential, ±2 kJ/mol)

## CC(=O)NC(C)(C)CF

bond,radicals formed,bond dissociation enthalpy (kJ/mol)
C-C,[CH3] (methyl radical) + CC(C)(CF)N[C]=O,367.3
C-N,C[C]=O (acetyl radical) + CC(C)([NH])CF,400.0
C-N,CC([NH])=O + C[C](C)CF,395.5
C-C,C[C](CF)NC(C)=O + [CH3] (methyl radical),355.7
C-C,C[C](C)NC(C)=O + [CH2]F,364.9
C-F,[CH2]C(C)(C)NC(C)=O + [F] (fluorine atom),480.5
C-H,[CH2]C(=O)NC(C)(C)CF + [H] (hydrogen atom),412.2
C-H,[CH2]C(C)(CF)NC(C)=O + [H] (hydrogen atom),431.2
C-H,CC(=O)NC(C)(C)[CH]F + [H] (hydrogen atom),421.7

## CC(=O)NC(C)(C)COC(C)=O

bond,radicals formed,bond dissociation enthalpy (kJ/mol)
C-C,[CH3] (methyl radical) + CC(=O)OCC(C)(C)N[C]=O,367.2
C-N,C[C]=O (acetyl radical) + CC(=O)OCC(C)(C)[NH],407.2
C-N,CC([NH])=O + C[C](C)COC(C)=O,401.9
C-C,C[C](COC(C)=O)NC(C)=O + [CH3] (methyl radical),345.8
C-C,C[C](C)NC(C)=O + [CH2]OC(C)=O,360.1
C-O,[CH2]C(C)(C)NC(C)=O + CC([O])=O,386.0
C-O,CC(=O)NC(C)(C)C[O] + C[C]=O (acetyl radical),418.5
C-C,CC(=O)NC(C)(C)CO[C]=O + [CH3] (methyl radical),399.5
C-H,[CH2]C(=O)NC(C)(C)COC(C)=O + [H] (hydrogen atom),418.8
N-H,CC(=O)[N]C(C)(C)COC(C)=O + [H] (hydrogen atom),456.6
C-H,[CH2]C(C)(COC(C)=O)NC(C)=O + [H] (hydrogen atom),432.3
C-H,CC(=O)NC(C)(C)[CH]OC(C)=O + [H] (hydrogen atom),421.5
C-H,[CH2]C(=O)OCC(C)(C)NC(C)=O + [H] (hydrogen atom),412.7

## CC(=O)NC(C)(C)CS

bond,radicals formed,bond dissociation enthalpy (kJ/mol)
C-C,[CH3] (methyl radical) + CC(C)(CS)N[C]=O,367.0
C-N,C[C]=O (acetyl radical) + CC(C)([NH])CS,402.3
C-N,CC([NH])=O + C[C](C)CS,391.8
C-C,C[C](CS)NC(C)=O + [CH3] (methyl radical),346.8
C-C,C[C](C)NC(C)=O + [CH2]S,333.8
C-S,[CH2]C(C)(C)NC(C)=O + [SH] (sulfanyl radical),325.0
C-H,[CH2]C(=O)NC(C)(C)CS + [H] (hydrogen atom),414.6
N-H,CC(=O)[N]C(C)(C)CS + [H] (hydrogen atom),453.1
C-H,[CH2]C(C)(CS)NC(C)=O + [H] (hydrogen atom),432.4
C-H,CC(=O)NC(C)(C)[CH]S + [H] (hydrogen atom),402.7
S-H,CC(=O)NC(C)(C)C[S] + [H] (hydrogen atom),363.3

## CC(=O)NC(C)(C)C[N+](=O)[O-]

bond,radicals formed,bond dissociation enthalpy (kJ/mol)
C-C,[CH3] (methyl radical) + CC(C)(C[N+](=O)[O-])N[C]=O,372.5
C-N,C[C]=O (acetyl radical) + CC(C)([NH])C[N+](=O)[O-],405.8
C-N,CC([NH])=O + C[C](C)C[N+](=O)[O-],391.6
C-C,C[C](C[N+](=O)[O-])NC(C)=O + [CH3] (methyl radical),351.5
C-C,C[C](C)NC(C)=O + [CH2][N+](=O)[O-],361.0
C-H,[CH2]C(=O)NC(C)(C)C[N+](=O)[O-] + [H] (hydrogen atom),413.2
C-H,[CH2]C(C)(C[N+](=O)[O-])NC(C)=O + [H] (hydrogen atom),432.5
C-H,CC(=O)NC(C)(C)[CH][N+](=O)[O-] + [H] (hydrogen atom),412.7
C-N,[CH2]C(C)(C)NC(C)=O + O=[N+][O-],268.2

## CC(=O)NCC(C)(C)Br

bond,radicals formed,bond dissociation enthalpy (kJ/mol)
C-C,[CH3] (methyl radical) + CC(C)(Br)CN[C]=O,372.4
C-N,C[C]=O (acetyl radical) + CC(C)(Br)C[NH],408.1
C-N,CC([NH])=O + [CH2]C(C)(C)Br,399.9
C-C,[CH2]NC(C)=O + C[C](C)Br,350.5
C-C,C[C](Br)CNC(C)=O + [CH3] (methyl radical),377.1
C-Br,C[C](C)CNC(C)=O + [Br] (bromine atom),305.6
C-H,[CH2]C(=O)NCC(C)(C)Br + [H] (hydrogen atom),412.0
N-H,CC(=O)[N]CC(C)(C)Br + [H] (hydrogen atom),455.9
C-H,CC(=O)N[CH]C(C)(C)Br + [H] (hydrogen atom),386.5
C-H,[CH2]C(C)(Br)CNC(C)=O + [H] (hydrogen atom),418.8

## CC(=O)NCC(C)(C)C#N

bond,radicals formed,bond dissociation enthalpy (kJ/mol)
C-C,[CH3] (methyl radical) + CC(C)(C#N)CN[C]=O,373.8
C-N,C[C]=O (acetyl radical) + CC(C)(C#N)C[NH],407.2
C-N,CC([NH])=O + [CH2]C(C)(C)C#N,413.8
C-C,[CH2]NC(C)=O + C[C](C)C#N,313.0
C-C,C[C](C#N)CNC(C)=O + [CH3] (methyl radical),344.1
C-C,C[C](C)CNC(C)=O + [C]#N,501.0
C-H,[CH2]C(=O)NCC(C)(C)C#N + [H] (hydrogen atom),412.1
N-H,CC(=O)[N]CC(C)(C)C#N + [H] (hydrogen atom),456.1
C-H,CC(=O)N[CH]C(C)(C)C#N + [H] (hydrogen atom),398.8
C-H,[CH2]C(C)(C#N)CNC(C)=O + [H] (hydrogen atom),432.7